## Vibrations of COCCOC(=O)/C=C\c1ccc(Cl)cc1, C12H13ClO3 (computed, gas phase, harmonic)

Frequencies (harmonic, cm-1): 5, 23, 44, 64, 80, 110, 117, 154, 167, 218, 240, 268, 288, 300, 322, 345, 389, 418, 451, 496, 535, 600, 629, 642, 682, 739, 766, 819, 826, 839, 863, 878, 888, 966, 983, 984, 1007, 1035, 1064, 1091, 1118, 1124, 1132, 1175, 1184, 1192, 1198, 1234, 1243, 1270, 1307, 1311, 1323, 1336, 1400, 1423, 1439, 1450, 1483, 1500, 1502, 1506, 1520, 1529, 1611, 1643, 1677, 1769, 2987, 2996, 3029, 3054, 3070, 3129, 3140, 3143, 3182, 3201, 3208, 3213, 3222
Zero-point energy: 601 kJ/mol
Entropy at 298.15 K (vibrations below 60 cm^-1 counted as 60): 534.0 J/(mol K)
Rotational constants (GHz): 0.661, 0.333, 0.236